## Geometry and vibrations, computed (gas phase, Å, at the energy minimum)

### NC(=O)CSCc1ccc(Cl)cc1, C9H10ClNOS

23
NC(=O)CSCc1ccc(Cl)cc1
S 1.320 -1.799 0.608
H 2.563 0.135 0.154
C 0.749 1.471 1.635
H -0.011 2.873 3.081
H -1.040 -1.442 0.262
H 1.495 -0.228 -1.201
N 0.649 -2.915 -2.179
O -1.283 -1.734 -2.203
H -0.749 0.711 -1.306
C 0.558 0.862 0.394
C -0.574 1.188 -0.349
H 0.677 -2.937 -3.182
C 1.546 -0.144 -0.115
C -0.162 2.396 2.124
H 1.472 -3.143 -1.650
H -2.378 2.364 -0.445
Cl -2.419 3.867 1.963
C -1.499 2.111 0.130
C -1.281 2.708 1.362
H 1.620 1.218 2.226
H -0.581 -3.149 0.340
C -0.308 -2.175 -0.067
C -0.363 -2.237 -1.585

Vibrational wavenumbers, cm⁻¹: 30, 42, 52, 65, 98, 152, 229, 248, 291, 331, 350, 373, 412, 416, 424, 514, 519, 566, 642, 653, 663, 709, 743, 796, 829, 842, 855, 860, 876, 945, 968, 987, 1036, 1099, 1119, 1121, 1163, 1189, 1201, 1232, 1260, 1280, 1314, 1340, 1376, 1440, 1450, 1473, 1532, 1616, 1622, 1646, 1762, 3056, 3072, 3115, 3137, 3178, 3179, 3212, 3214, 3586, 3726
Zero-point energy: 110.4 kcal/mol
Entropy at 298.15 K (vibrations below 60 cm^-1 counted as 60): 481.1 J/(mol K)
Rotational constants (GHz): 1.322, 0.296, 0.259

### CCO[C@@H]1C[C@@H](N)[C@H](C(N)=O)[C@H]2[C@@H]3CCS[C@@H]3[C@@H]21, C13H22N2O2S

40
CCO[C@@H]1C[C@@H](N)[C@H](C(N)=O)[C@H]2[C@@H]3CCS[C@@H]3[C@@H]21
C -1.040 0.060 -0.968
H 0.931 -4.832 -0.813
H -1.874 0.617 2.993
H -0.240 2.655 -0.278
H 2.109 0.738 -0.068
N 1.711 3.272 1.641
H 2.034 3.567 2.545
H -3.430 0.003 2.388
H 3.180 2.262 -1.450
H 1.971 0.332 -2.450
H 2.275 3.391 0.810
C 0.501 -2.839 -1.476
S -2.192 -2.126 0.608
O 0.823 -1.523 -1.052
O 0.116 2.004 2.617
H -0.749 -1.442 2.426
H -2.314 -2.035 2.995
C 1.491 1.416 -0.662
C -2.060 0.562 0.845
C 1.065 0.674 -1.947
H -2.607 1.479 0.621
C 0.300 1.847 0.232
H -0.182 -0.898 -2.737
H 0.577 1.397 -2.609
H 1.845 3.150 -1.682
N 2.330 2.577 -0.999
C 0.120 -0.517 -1.755
H -0.029 -0.145 0.888
C -1.823 -1.418 2.247
H -1.445 0.881 -1.574
H -0.584 -2.971 -1.493
C -0.591 0.633 0.366
H 0.884 -2.995 -2.491
C -2.284 -0.533 -0.255
H 0.705 -3.654 0.488
C -2.351 0.012 2.224
C 1.127 -3.806 -0.504
C 0.706 2.368 1.611
H 2.204 -3.655 -0.456
H -3.210 -0.510 -0.825

Vibrational wavenumbers, cm⁻¹: 32, 44, 47, 66, 91, 113, 140, 159, 191, 223, 240, 260, 268, 278, 285, 308, 347, 375, 388, 404, 442, 468, 473, 486, 506, 576, 590, 621, 664, 679, 700, 733, 769, 784, 820, 820, 849, 868, 894, 910, 926, 940, 963, 968, 983, 994, 1038, 1056, 1066, 1080, 1092, 1115, 1126, 1134, 1146, 1150, 1157, 1164, 1173, 1184, 1187, 1193, 1210, 1232, 1254, 1263, 1273, 1286, 1299, 1308, 1318, 1328, 1332, 1349, 1356, 1367, 1381, 1393, 1399, 1410, 1422, 1447, 1455, 1474, 1478, 1490, 1502, 1505, 1523, 1616, 1652, 1741, 2987, 2989, 2992, 3003, 3019, 3046, 3049, 3050, 3052, 3063, 3069, 3074, 3077, 3098, 3120, 3126, 3128, 3132, 3474, 3481, 3564, 3686
Zero-point energy: 218.8 kcal/mol
Entropy at 298.15 K (vibrations below 60 cm^-1 counted as 60): 559.0 J/(mol K)
Rotational constants (GHz): 0.499, 0.343, 0.247